Isomers, computed (isolated molecules, 298.15 K):

C11H12 (±0.02 eV):

isomer	enthalpy above the lowest of these (eV)
CCC#CCc1ccccc1	0.685
C=C=CCc1ccc(C)cc1	0.638
CCCC#Cc1ccccc1	0.541
C=C/C(C)=C/c1ccccc1	0.000

C12H13FOS (±0.011 eV):

isomer	enthalpy above the lowest of these (eV)
C=C[C@H](Oc1ccccc1)S/C=C/CF	0.023
C=C[C@H](Oc1ccccc1)S/C=C\CF	0.000

C15H24BrNO4S (±0.014 eV):

isomer	enthalpy above the lowest of these (eV)
O=[N+]([O-])[C@H]1C[C@H](C[C@@H]2C[C@@H]3CCSC[C@@H]3OC[C@@H]2Br)CCO1	0.411
O=[N+]([O-])[C@H]1C[C@@H](C[C@H]2C[C@H]3CCSC[C@@H]3OC[C@@H]2Br)CCO1	0.132
O=[N+]([O-])[C@H]1C[C@H](C[C@@H]2C[C@@H]3CCSC[C@H]3OC[C@@H]2Br)CCO1	0.000

C13H18 (±0.01 eV):

isomer	enthalpy above the lowest of these (eV)
C=C[C@H](C#CC)C[C@H](C=C)C(=C)C	0.018
C=C[C@H](C#CC)C[C@@H](C=C)C(=C)C	0.000